Calculated reaction enthalpies from bond strengths (gas phase, 298.15 K, bond dissociation enthalpies in kcal/mol, ±0.5 kcal/mol):

O=P(O)(O)CC(F)(F)F + N -> NC(F)(F)F + CP(=O)(O)O: ΔH -4.2 kcal/mol
  broken: C-C in O=P(O)(O)CC(F)(F)F 96.8, N-H in N 107.2
  formed: C-N in NC(F)(F)F 104.3, C-H in CP(=O)(O)O 103.9

O=P(O)(O)CCCl + OO -> O=P(O)(O)O + OCCCl: ΔH -76.9 kcal/mol
  broken: P-C in O=P(O)(O)CCCl 91.2, O-O in OO 50.1
  formed: P-O in O=P(O)(O)O 123.3, C-O in OCCCl 94.9

O=P(O)(O)CCO + O -> O=P(O)(O)O + CCO: ΔH -12.0 kcal/mol
  broken: P-C in O=P(O)(O)CCO 94.6, O-H in O 118.6
  formed: P-O in O=P(O)(O)O 123.3, C-H in CCO 101.9